Distorted molecules, computed positions (Å), relaxed positions (Å), forces (eV/Å, ±0.009) and work on the way back, half of force times distance (eV). Atoms in the order of the SMILES, hydrogens last

# OCCC[C@@H]([SiH3])Cl

atom	x (Å)	y (Å)	z (Å)	x0 (Å)	y0 (Å)	z0 (Å)	Fx (eV/Å)	Fy (eV/Å)	Fz (eV/Å)	work (eV)
O1	0.321	-1.410	1.985	0.325	-1.416	1.982	2.314	-0.516	2.147	0.003
C2	0.094	0.003	2.158	0.045	-0.025	2.103	-2.015	-2.200	-3.552	0.178
C3	-1.083	0.257	1.130	-1.086	0.311	1.157	0.239	2.811	2.496	0.109
C4	-0.827	-0.044	-0.296	-0.818	-0.114	-0.285	1.409	-3.874	0.657	0.146
C5	0.446	0.412	-0.910	0.490	0.396	-0.871	1.843	0.655	1.006	0.055
Si6	0.707	-0.059	-2.696	0.742	-0.092	-2.671	0.603	-0.477	-0.201	0.016
Cl7	0.540	2.208	-0.771	0.562	2.202	-0.809	0.022	0.640	-0.292	0.004
H8	1.017	-1.653	2.687	1.011	-1.644	2.610	-1.638	0.298	-1.778	0.075
H9	-0.224	0.153	3.133	-0.249	0.222	3.126	-0.503	0.837	1.775	0.029
H10	0.950	0.549	1.857	0.932	0.567	1.858	0.857	0.758	0.034	-0.001
H11	-2.024	-0.217	1.487	-1.996	-0.182	1.500	0.762	0.205	-0.239	0.013
H12	-1.224	1.380	1.182	-1.260	1.387	1.201	-0.256	-1.000	0.137	0.002
H13	-0.739	-1.177	-0.340	-0.779	-1.204	-0.332	-0.228	0.964	-0.184	-0.009
H14	-1.679	0.194	-0.843	-1.648	0.212	-0.914	-1.311	0.675	-1.228	0.029
H15	1.373	0.132	-0.306	1.331	0.055	-0.268	-1.388	-0.190	-0.687	0.023
H16	-0.391	0.526	-3.460	-0.368	0.461	-3.467	-0.214	-0.047	-0.219	0.000
H17	2.011	0.486	-3.203	2.031	0.431	-3.156	-0.420	-0.204	0.221	0.007
H18	0.730	-1.574	-2.753	0.734	-1.567	-2.768	-0.075	0.665	-0.093	0.003

Sum of the work: 0.681 eV. Energy above the relaxed shape: 0.695 eV

# C#C[C@H]1CC[C@H](C2CCC2)CC1

atom	x (Å)	y (Å)	z (Å)	x0 (Å)	y0 (Å)	z0 (Å)	Fx (eV/Å)	Fy (eV/Å)	Fz (eV/Å)	work (eV)
C1	-4.828	-0.253	1.700	-4.828	-0.253	1.700	-0.025	-0.005	0.017	0.000
C2	-3.786	0.032	1.164	-3.786	0.032	1.164	0.019	0.003	-0.007	0.000
C3	-2.510	0.352	0.526	-2.510	0.352	0.526	-0.088	0.016	-0.095	0.000
C4	-1.431	0.669	1.568	-1.431	0.669	1.568	0.012	-0.037	0.003	0.000
C5	-0.109	1.010	0.892	-0.109	1.010	0.892	0.019	0.000	0.006	0.000
C6	0.363	-0.106	-0.036	0.363	-0.106	-0.036	-0.015	0.018	0.018	0.000
C7	1.667	0.255	-0.714	1.667	0.255	-0.714	-0.012	-0.004	0.003	0.000
C8	2.418	-0.827	-1.524	2.418	-0.827	-1.524	0.017	0.012	-0.001	0.000
C9	3.744	-0.231	-1.000	3.744	-0.231	-1.000	0.012	-0.026	-0.010	0.000
C10	2.942	0.421	0.147	2.942	0.421	0.147	0.004	0.012	0.017	0.000
C11	-0.721	-0.439	-1.057	-0.721	-0.439	-1.057	-0.052	-0.013	-0.091	0.000
C12	-2.046	-0.785	-0.391	-2.046	-0.785	-0.391	-1.635	-0.414	-1.606	0.000
H13	-5.750	-0.495	2.168	-5.750	-0.495	2.168	0.009	-0.001	-0.002	0.000
H14	-2.657	1.246	-0.091	-2.657	1.246	-0.091	0.002	-0.017	0.013	0.000
H15	-1.765	1.490	2.203	-1.765	1.490	2.203	-0.006	0.000	-0.004	0.000
H16	-1.307	-0.206	2.212	-1.307	-0.206	2.212	0.005	0.009	0.005	0.000
H17	0.654	1.214	1.647	0.654	1.214	1.647	0.001	0.005	-0.002	0.000
H18	-0.227	1.928	0.306	-0.227	1.928	0.306	-0.001	0.002	-0.004	0.000
H19	0.541	-1.002	0.575	0.541	-1.002	0.575	0.002	-0.010	0.010	0.000
H20	1.524	1.146	-1.333	1.524	1.146	-1.333	0.000	-0.005	0.001	0.000
H21	2.236	-1.814	-1.098	2.236	-1.814	-1.098	-0.005	-0.013	0.009	0.000
H22	2.262	-0.869	-2.599	2.262	-0.869	-2.599	-0.001	0.003	-0.012	0.000
H23	4.544	-0.920	-0.736	4.544	-0.920	-0.736	-0.014	0.013	-0.004	0.000
H24	4.133	0.520	-1.684	4.133	0.520	-1.684	0.000	-0.001	0.004	0.000
H25	2.899	-0.234	1.019	2.899	-0.234	1.019	-0.003	0.003	-0.005	0.000
H26	3.223	1.422	0.468	3.223	1.422	0.468	-0.005	-0.008	-0.004	0.000
H27	-0.394	-1.266	-1.691	-0.394	-1.266	-1.691	-0.001	0.007	0.005	0.000
H28	-0.860	0.427	-1.715	-0.860	0.427	-1.715	0.002	-0.004	0.008	0.000
H29	-1.935	-1.691	0.212	-1.935	-1.691	0.212	-0.073	-0.021	-0.072	0.000
H30	-2.891	-1.011	-1.212	-2.814	-0.991	-1.137	1.829	0.475	1.797	0.143

Sum of the work: 0.143 eV. Energy above the relaxed shape: 0.159 eV

# COCC/C=C\C#N

atom	x (Å)	y (Å)	z (Å)	x0 (Å)	y0 (Å)	z0 (Å)	Fx (eV/Å)	Fy (eV/Å)	Fz (eV/Å)	work (eV)
C1	0.406	-2.636	1.066	0.406	-2.636	1.066	0.022	-0.015	0.056	0.000
O2	0.187	-1.245	1.126	0.187	-1.245	1.126	0.148	-0.575	0.072	0.000
C3	-0.614	-0.800	0.055	-0.614	-0.800	0.055	0.493	-0.508	0.468	0.000
C4	-0.710	0.669	0.252	-0.777	0.705	0.173	-3.086	1.549	-3.899	0.285
C5	0.538	1.408	0.103	0.538	1.408	0.103	1.159	-0.005	0.650	0.000
C6	0.884	2.305	-0.828	0.884	2.305	-0.828	-0.204	-0.067	-0.037	0.000
C7	-0.006	2.699	-1.878	-0.006	2.699	-1.878	-0.018	-0.024	0.008	0.000
N8	-0.721	3.015	-2.733	-0.721	3.015	-2.733	-0.008	0.015	-0.018	0.000
H9	1.006	-2.908	1.928	1.006	-2.908	1.928	0.016	-0.025	0.008	0.000
H10	-0.540	-3.185	1.098	-0.540	-3.185	1.098	0.002	-0.001	0.002	0.000
H11	0.940	-2.912	0.152	0.940	-2.912	0.152	0.002	0.000	-0.006	0.000
H12	-1.595	-1.285	0.087	-1.595	-1.285	0.087	-0.036	0.109	0.008	0.000
H13	-0.142	-1.057	-0.902	-0.142	-1.057	-0.902	-0.012	0.093	-0.003	0.000
H14	-1.443	1.057	-0.614	-1.443	1.057	-0.614	1.353	-0.740	1.673	0.000
H15	-1.247	0.920	1.135	-1.247	0.920	1.135	-0.102	0.044	1.032	0.000
H16	1.269	1.151	0.858	1.269	1.151	0.858	0.287	0.175	-0.046	0.000
H17	1.858	2.770	-0.828	1.858	2.770	-0.828	-0.016	-0.025	0.033	0.000

Sum of the work: 0.285 eV. Energy above the relaxed shape: 0.305 eV

# CN(C)C[C@@H](O)[C@@H](O)[C@H]1CO1

atom	x (Å)	y (Å)	z (Å)	x0 (Å)	y0 (Å)	z0 (Å)	Fx (eV/Å)	Fy (eV/Å)	Fz (eV/Å)	work (eV)
C1	2.111	1.195	-0.948	2.096	1.180	-1.001	-3.043	1.048	-6.572	0.189
N2	1.143	0.135	-0.551	1.237	0.111	-0.498	4.543	-2.052	0.651	0.255
C3	2.043	-1.224	-0.579	1.943	-1.161	-0.589	-9.200	1.087	-8.279	0.536
C4	0.895	0.383	0.874	0.817	0.374	0.887	-4.538	-1.960	1.912	0.198
C5	-0.564	0.996	0.920	-0.490	1.156	0.990	3.117	5.951	2.685	0.685
O6	-0.252	2.533	0.398	-0.366	2.480	0.495	-3.675	-2.982	-3.036	0.141
C7	-1.778	0.384	0.261	-1.654	0.473	0.268	3.312	6.637	-0.503	0.499
O8	-1.556	0.543	-1.040	-1.421	0.486	-1.125	3.839	-1.694	-4.691	0.507
C9	-1.711	-0.862	0.778	-1.939	-0.910	0.798	-7.317	-5.046	4.615	1.001
C10	-2.404	-1.883	-0.111	-2.466	-1.958	-0.068	-0.467	1.372	-0.246	-0.042
O11	-1.166	-2.050	0.428	-1.090	-1.965	0.340	4.559	-0.604	-0.855	0.185
H12	2.244	1.146	-2.177	2.320	0.997	-2.051	0.084	-0.864	2.620	0.233
H13	3.090	1.137	-0.592	3.043	1.224	-0.445	1.209	0.225	1.253	0.073
H14	1.571	2.172	-1.121	1.600	2.139	-0.902	0.899	-0.682	1.871	0.229
H15	1.352	-2.003	-0.498	1.282	-1.965	-0.277	-0.938	-1.183	1.820	0.211
H16	2.323	-1.570	-1.639	2.242	-1.332	-1.622	-0.180	1.656	0.705	0.210
H17	2.846	-1.207	-0.143	2.848	-1.169	0.036	8.046	0.427	5.682	0.525
H18	1.560	1.087	1.480	1.599	0.917	1.434	-0.597	-1.205	-1.121	0.117
H19	0.577	-0.652	1.503	0.672	-0.585	1.384	1.902	2.263	-1.635	0.263
H20	-0.687	1.195	2.020	-0.737	1.241	2.052	-0.413	-0.176	-0.913	-0.008
H21	-0.845	2.477	-0.546	-0.644	2.443	-0.427	2.398	0.281	3.677	0.455
H22	-2.679	1.017	0.437	-2.548	1.077	0.445	0.293	-1.086	0.923	-0.010
H23	-0.477	0.146	-1.150	-0.492	0.181	-1.222	-3.025	1.578	0.027	0.049
H24	-2.159	-0.727	1.879	-2.167	-0.958	1.859	1.177	-1.177	-1.930	0.151
H25	-3.053	-2.516	0.309	-3.067	-2.750	0.358	-2.671	-2.149	1.577	0.309
H26	-2.573	-1.725	-1.162	-2.618	-1.726	-1.113	0.689	0.334	-0.234	-0.021

Sum of the work: 6.941 eV. Energy above the relaxed shape: 7.178 eV

# O=C(O)CC(=S)OCOC(F)(F)F

atom	x (Å)	y (Å)	z (Å)	x0 (Å)	y0 (Å)	z0 (Å)	Fx (eV/Å)	Fy (eV/Å)	Fz (eV/Å)	work (eV)
O1	2.816	0.653	0.642	2.836	0.604	0.650	-0.461	-0.187	-1.735	-0.007
C2	2.642	0.526	-0.569	2.669	0.514	-0.534	1.279	0.170	2.952	0.068
O3	3.644	0.217	-1.385	3.649	0.198	-1.401	0.286	-0.243	-0.852	0.010
C4	1.366	0.734	-1.276	1.368	0.746	-1.268	-0.721	1.495	0.469	0.010
C5	0.242	1.048	-0.269	0.251	1.013	-0.303	1.442	-2.804	-1.459	0.080
S6	-0.416	2.452	-0.031	-0.404	2.465	-0.025	-0.760	1.658	0.450	0.008
O7	-0.083	-0.166	0.265	-0.084	-0.149	0.291	-0.583	0.769	0.323	0.011
C8	-1.089	-0.139	1.272	-1.058	-0.124	1.310	1.824	-0.618	1.644	0.055
O9	-2.359	-0.107	0.796	-2.363	-0.102	0.773	-1.643	-0.521	-1.428	0.018
C10	-2.879	-1.309	0.415	-2.882	-1.300	0.436	-0.393	0.259	0.723	0.009
F11	-2.166	-1.919	-0.533	-2.171	-1.923	-0.503	-0.407	0.216	0.381	0.006
F12	-2.942	-2.123	1.488	-2.949	-2.130	1.483	0.031	-0.031	-0.669	0.002
F13	-4.121	-1.096	-0.010	-4.101	-1.101	-0.019	0.757	-0.175	-0.010	0.008
H14	4.463	0.097	-0.884	4.451	0.081	-0.876	-0.364	0.122	0.176	0.002
H15	1.141	-0.124	-1.864	1.147	-0.142	-1.860	-0.333	-0.721	-0.407	0.005
H16	1.504	1.584	-1.947	1.496	1.589	-1.942	-0.078	-0.068	0.009	0.000
H17	-0.999	0.773	1.855	-0.966	0.783	1.896	0.238	-0.051	0.044	0.005
H18	-0.902	-1.041	1.905	-0.891	-1.022	1.894	-0.115	0.730	-0.611	0.010

Sum of the work: 0.299 eV. Energy above the relaxed shape: 0.297 eV